Conformers, computed (gas phase, atoms numbered as in the SMILES, hydrogens last, machine-learned potential, ±0.4 kJ/mol)

N#CC[C@H]1CC[C@@H]1CO:

| conformer | shape | energy above the lowest (kJ/mol) |
| --- | --- | --- |
| 1 | C2-C3-C4-C5 -177°; C6-C7-C8-O9 173°; C7-C8-O9-H20 67° | 0.0 |
| 2 | C2-C3-C4-C5 -56°; C6-C7-C8-O9 -169°; C7-C8-O9-H20 -68° | 0.8 |
| 3 | C2-C3-C4-C5 -55°; C6-C7-C8-O9 -55°; C7-C8-O9-H20 176° | 1.8 |
| 4 | C2-C3-C4-C5 67°; C6-C7-C8-O9 -170°; C7-C8-O9-H20 -180° | 2.0 |
| 5 | C2-C3-C4-C5 -174°; C6-C7-C8-O9 -57°; C7-C8-O9-H20 -95° | 3.3 |

N#CC[C@H]1CC[C@H]1N:

| conformer | shape | energy above the lowest (kJ/mol) |
| --- | --- | --- |
| 1 | C2-C3-C4-C5 -169°; C6-C7-N8-H17 -180° | 0.0 |
| 2 | C2-C3-C4-C5 -46°; C6-C7-N8-H17 -90° | 0.4 |
| 3 | C2-C3-C4-C5 -175°; C6-C7-N8-H17 -64° | 2.4 |
| 4 | C2-C3-C4-C5 71°; C6-C7-N8-H17 -51° | 3.2 |
| 5 | C2-C3-C4-C5 73°; C6-C7-N8-H17 180° | 4.4 |

18
N#CC[C@H]1CC[C@H]1N conformer 1, 0.0 kJ/mol
N 0.558 -0.288 3.467
C 0.560 -0.756 2.409
C 0.536 -1.280 1.043
C 0.753 -0.169 0.029
C 0.497 -0.487 -1.458
C -0.127 0.919 -1.596
C -0.306 0.962 -0.064
N -1.628 0.469 0.302
H 1.301 -2.050 0.945
H -0.436 -1.743 0.874
H 1.740 0.274 0.163
H -0.253 -1.267 -1.569
H 1.361 -0.722 -2.076
H -1.037 1.010 -2.186
H 0.599 1.656 -1.933
H -0.035 1.897 0.431
H -1.748 0.498 1.307
H -2.337 1.076 -0.089

18
N#CC[C@H]1CC[C@H]1N conformer 2, 0.4 kJ/mol
N 2.367 -0.919 -1.293
C 1.217 -0.862 -1.404
C -0.239 -0.762 -1.514
C -0.924 -0.350 -0.213
C -0.454 -1.100 1.057
C 0.385 0.136 1.459
C -0.400 0.971 0.417
N 0.261 1.908 -0.466
H -0.616 -1.731 -1.839
H -0.461 -0.032 -2.292
H -1.997 -0.367 -0.402
H -1.277 -1.292 1.742
H 0.094 -2.026 0.895
H 0.334 0.463 2.496
H 1.429 0.025 1.170
H -1.234 1.487 0.892
H 0.301 2.829 -0.053
H 1.214 1.623 -0.652

18
N#CC[C@H]1CC[C@H]1N conformer 3, 2.4 kJ/mol
N -1.444 -2.358 2.111
C -0.887 -2.030 1.152
C -0.137 -1.580 -0.020
C 0.708 -0.353 0.305
C 1.427 0.218 -0.939
C 0.291 1.255 -1.085
C -0.113 0.965 0.372
N -1.537 0.832 0.609
H 0.505 -2.397 -0.351
H -0.848 -1.358 -0.815
H 1.335 -0.562 1.170
H 1.586 -0.468 -1.769
H 2.377 0.681 -0.678
H -0.487 0.913 -1.765
H 0.566 2.277 -1.336
H 0.392 1.661 1.050
H -2.006 1.707 0.414
H -1.730 0.597 1.575

18
N#CC[C@H]1CC[C@H]1N conformer 4, 3.2 kJ/mol
N -0.003 -3.730 -0.581
C 0.000 -2.711 -0.035
C 0.016 -1.405 0.624
C 0.639 -0.348 -0.280
C -0.263 0.026 -1.479
C -0.829 1.195 -0.640
C 0.416 1.092 0.256
N 0.203 1.252 1.683
H -1.006 -1.135 0.889
H 0.567 -1.487 1.560
H 1.667 -0.622 -0.511
H -0.959 -0.736 -1.824
H 0.321 0.380 -2.325
H -1.722 0.901 -0.089
H -1.012 2.143 -1.139
H 1.205 1.736 -0.144
H -0.323 2.098 1.860
H 1.082 1.350 2.174

N#CC[C@H]1CC[C@@H]1N:

| conformer | shape | energy above the lowest (kJ/mol) |
| --- | --- | --- |
| 1 | C2-C3-C4-C5 -50°; C6-C7-N8-H17 -39° | 0.0 |
| 2 | C2-C3-C4-C5 -167°; C6-C7-N8-H17 -58° | 1.5 |
| 3 | C2-C3-C4-C5 70°; C6-C7-N8-H17 77° | 2.4 |
| 4 | C2-C3-C4-C5 -52°; C6-C7-N8-H17 -63° | 3.4 |
| 5 | C2-C3-C4-C5 -165°; C6-C7-N8-H17 -171° | 4.3 |

18
N#CC[C@H]1CC[C@@H]1N conformer 1, 0.0 kJ/mol
N 0.850 1.438 2.850
C 0.127 0.675 2.367
C -0.770 -0.272 1.705
C -0.661 -0.183 0.189
C -0.741 1.175 -0.539
C 0.290 0.627 -1.552
C 0.708 -0.403 -0.473
N 1.068 -1.769 -0.770
H -0.509 -1.278 2.034
H -1.788 -0.069 2.038
H -1.378 -0.880 -0.250
H -0.311 1.970 0.069
H -1.711 1.490 -0.914
H -0.206 0.125 -2.384
H 1.047 1.306 -1.937
H 1.485 0.030 0.159
H 0.477 -2.145 -1.500
H 2.023 -1.837 -1.091

18
N#CC[C@H]1CC[C@@H]1N conformer 2, 1.5 kJ/mol
N -2.211 0.031 -2.633
C -1.395 -0.553 -2.058
C -0.358 -1.231 -1.278
C -0.203 -0.576 0.085
C 1.023 -0.927 0.951
C 1.060 0.551 1.402
C 0.253 0.908 0.143
N -0.672 2.007 0.232
H -0.618 -2.287 -1.191
H 0.580 -1.168 -1.831
H -1.122 -0.688 0.664
H 0.904 -1.693 1.712
H 1.884 -1.173 0.329
H 2.025 1.031 1.544
H 0.449 0.702 2.293
H 0.936 1.097 -0.689
H -1.354 1.840 0.960
H -1.181 2.129 -0.634

18
N#CC[C@H]1CC[C@@H]1N conformer 3, 2.4 kJ/mol
N 0.025 3.702 -1.218
C -0.016 2.552 -1.329
C -0.067 1.093 -1.428
C 0.212 0.424 -0.094
C -0.813 0.521 1.054
C -0.445 -0.933 1.428
C 0.080 -1.105 -0.020
N 1.250 -1.876 -0.363
H -1.057 0.810 -1.789
H 0.662 0.767 -2.172
H 1.201 0.713 0.269
H -0.666 1.297 1.799
H -1.829 0.585 0.664
H -1.233 -1.598 1.773
H 0.385 -0.956 2.136
H -0.742 -1.425 -0.665
H 1.057 -2.868 -0.344
H 1.996 -1.703 0.299

18
N#CC[C@H]1CC[C@@H]1N conformer 4, 3.4 kJ/mol
N -3.061 -1.096 -0.426
C -2.271 -0.335 -0.791
C -1.239 0.611 -1.216
C -0.049 0.616 -0.265
C -0.258 0.803 1.251
C 0.927 -0.163 1.477
C 0.683 -0.712 0.062
N 1.828 -1.174 -0.683
H -0.920 0.337 -2.222
H -1.691 1.602 -1.279
H 0.684 1.340 -0.629
H -0.182 1.811 1.650
H -1.197 0.355 1.574
H 1.873 0.378 1.512
H 0.880 -0.862 2.307
H -0.050 -1.521 0.108
H 2.478 -0.420 -0.856
H 1.564 -1.570 -1.575

N#CC[C@H]1CC[C@H]1O:

| conformer | shape | energy above the lowest (kJ/mol) |
| --- | --- | --- |
| 1 | C2-C3-C4-C5 -172°; C6-C7-O8-H17 177° | 0.0 |
| 2 | C2-C3-C4-C5 -49°; C6-C7-O8-H17 33° | 0.6 |
| 3 | C2-C3-C4-C5 72°; C6-C7-O8-H17 -79° | 2.3 |
| 4 | C2-C3-C4-C5 -175°; C6-C7-O8-H17 -79° | 5.4 |
| 5 | C2-C3-C4-C5 -39°; C6-C7-O8-H17 -63° | 5.9 |

17
N#CC[C@H]1CC[C@H]1O conformer 1, 0.0 kJ/mol
N 0.888 -2.753 -1.881
C 0.452 -2.222 -0.951
C -0.125 -1.493 0.179
C -0.678 -0.147 -0.271
C -1.127 0.743 0.912
C 0.245 1.455 0.863
C 0.442 0.897 -0.549
O 1.749 0.440 -0.788
H -0.917 -2.101 0.616
H 0.653 -1.359 0.931
H -1.401 -0.295 -1.071
H -1.389 0.230 1.835
H -1.945 1.402 0.631
H 0.270 2.534 0.986
H 0.964 1.000 1.542
H 0.120 1.608 -1.313
H 1.799 0.062 -1.670

17
N#CC[C@H]1CC[C@H]1O conformer 2, 0.6 kJ/mol
N 0.192 0.670 2.710
C 0.517 -0.113 1.923
C 0.921 -1.059 0.882
C 0.259 -0.793 -0.466
C -1.275 -0.585 -0.433
C -1.064 0.942 -0.583
C 0.395 0.667 -0.990
O 1.419 1.484 -0.484
H 2.004 -0.994 0.783
H 0.674 -2.063 1.226
H 0.614 -1.556 -1.156
H -1.766 -1.031 -1.294
H -1.784 -0.912 0.472
H -1.118 1.451 0.378
H -1.684 1.471 -1.302
H 0.518 0.662 -2.071
H 1.179 1.761 0.404

17
N#CC[C@H]1CC[C@H]1O conformer 3, 2.3 kJ/mol
N 2.808 -1.155 -2.065
C 2.062 -0.423 -1.571
C 1.094 0.470 -0.935
C -0.214 -0.262 -0.654
C -0.098 -1.285 0.502
C -0.585 -0.187 1.478
C -1.146 0.561 0.253
O -0.969 1.955 0.148
H 1.532 0.852 -0.013
H 0.920 1.327 -1.584
H -0.642 -0.620 -1.588
H -0.819 -2.092 0.399
H 0.888 -1.712 0.674
H -1.280 -0.470 2.264
H 0.247 0.365 1.912
H -2.187 0.283 0.071
H -1.612 2.392 0.708

17
N#CC[C@H]1CC[C@H]1O conformer 4, 5.4 kJ/mol
N -1.740 0.872 -3.058
C -0.810 0.842 -2.371
C 0.353 0.760 -1.486
C 0.207 -0.368 -0.480
C 1.290 -0.532 0.609
C 0.158 -0.886 1.600
C -0.839 -0.203 0.641
O -0.983 1.181 0.906
H 0.454 1.709 -0.963
H 1.243 0.609 -2.098
H 0.037 -1.315 -0.992
H 1.748 0.425 0.853
H 2.066 -1.273 0.437
H 0.213 -0.475 2.605
H -0.013 -1.960 1.652
H -1.812 -0.672 0.488
H -1.570 1.284 1.657

N#CC[C@H]1CC[C@@H]1O:

| conformer | shape | energy above the lowest (kJ/mol) |
| --- | --- | --- |
| 1 | C2-C3-C4-C5 -161°; C6-C7-O8-H17 -176° | 0.0 |
| 2 | C2-C3-C4-C5 -52°; C6-C7-O8-H17 87° | 0.2 |
| 3 | C2-C3-C4-C5 69°; C6-C7-O8-H17 -48° | 2.8 |
| 4 | C2-C3-C4-C5 67°; C6-C7-O8-H17 80° | 3.9 |
| 5 | C2-C3-C4-C5 -177°; C6-C7-O8-H17 -55° | 7.7 |

17
N#CC[C@H]1CC[C@@H]1O conformer 1, 0.0 kJ/mol
N -1.812 0.688 -2.754
C -1.798 0.227 -1.693
C -1.660 -0.329 -0.346
C -0.415 0.249 0.309
C 0.221 -0.467 1.519
C 1.605 -0.083 0.944
C 0.932 0.072 -0.421
O 1.421 1.119 -1.213
H -1.575 -1.413 -0.433
H -2.562 -0.113 0.227
H -0.549 1.310 0.522
H 0.053 -1.543 1.475
H -0.037 -0.106 2.511
H 1.920 0.895 1.303
H 2.424 -0.791 1.035
H 0.938 -0.879 -0.967
H 0.896 1.166 -2.017

17
N#CC[C@H]1CC[C@@H]1O conformer 2, 0.2 kJ/mol
N -0.272 -3.080 -0.767
C -0.781 -2.209 -0.202
C -1.381 -1.077 0.503
C -0.459 0.134 0.513
C 1.007 0.011 0.982
C 1.374 1.072 -0.082
C 0.072 0.685 -0.810
O -0.739 1.683 -1.382
H -1.615 -1.393 1.520
H -2.322 -0.826 0.013
H -0.951 0.951 1.043
H 1.221 0.237 2.023
H 1.421 -0.965 0.730
H 2.314 0.964 -0.616
H 1.285 2.080 0.320
H 0.257 -0.131 -1.515
H -0.431 1.864 -2.271

17
N#CC[C@H]1CC[C@@H]1O conformer 3, 2.8 kJ/mol
N 3.446 0.220 1.451
C 2.307 0.416 1.427
C 0.863 0.645 1.353
C 0.305 0.273 -0.010
C 0.251 -1.205 -0.449
C -1.092 -0.893 -1.149
C -1.222 0.313 -0.203
O -1.848 1.496 -0.619
H 0.664 1.695 1.572
H 0.381 0.049 2.129
H 0.780 0.871 -0.791
H 1.070 -1.580 -1.055
H 0.109 -1.863 0.409
H -1.879 -1.642 -1.138
H -0.925 -0.556 -2.172
H -1.720 0.019 0.721
H -1.490 1.740 -1.475

17
N#CC[C@H]1CC[C@@H]1O conformer 4, 3.9 kJ/mol
N 0.126 3.574 -1.188
C -0.358 2.534 -1.043
C -0.929 1.203 -0.837
C 0.131 0.210 -0.392
C 0.799 0.364 0.991
C 0.819 -1.179 1.087
C -0.316 -1.186 0.045
O -0.324 -2.137 -0.990
H -1.712 1.281 -0.082
H -1.396 0.875 -1.766
H 0.896 0.097 -1.161
H 0.110 0.802 1.713
H 1.746 0.893 1.035
H 0.635 -1.643 2.052
H 1.726 -1.587 0.643
H -1.291 -1.132 0.542
H -0.662 -2.967 -0.649

N#CC[C@H]1CC[C@H]1Oc1ccccc1:

| conformer | shape | energy above the lowest (kJ/mol) |
| --- | --- | --- |
| 1 | C2-C3-C4-C5 70°; C6-C7-O8-C9 179°; C7-O8-C9-C10 -1° | 0.0 |
| 2 | C2-C3-C4-C5 71°; C6-C7-O8-C9 -73°; C7-O8-C9-C10 178° | 2.9 |
| 3 | C2-C3-C4-C5 -40°; C6-C7-O8-C9 178°; C7-O8-C9-C10 1° | 3.9 |
| 4 | C2-C3-C4-C5 -174°; C6-C7-O8-C9 -79°; C7-O8-C9-C10 0° | 5.6 |
| 5 | C2-C3-C4-C5 -177°; C6-C7-O8-C9 -166°; C7-O8-C9-C10 167° | 7.3 |